Computed bond dissociation enthalpies (isolated molecules, 298.15 K, some bonds left out, ±2 kJ/mol)

C#CC1CCN(F)CC1

| bond | radicals formed | bond dissociation enthalpy (kJ/mol) |
| --- | --- | --- |
| F-N | C#CC1CC[N]CC1 + fluorine atom ([F]) | 297.4 |
| C-H | C#C[C]1CCN(F)CC1 + hydrogen atom ([H]) | 362.4 |
| C-H | C#CC1[CH]CN(F)CC1 + hydrogen atom ([H]) | 419.7 |
| C-C | [C]#C + FN1CC[CH]CC1 | 515.0 |
| C-H | [C]#CC1CCN(F)CC1 + hydrogen atom ([H]) | 553.6 |

C#CC1CCN(N(C)C)CC1

| bond | radicals formed | bond dissociation enthalpy (kJ/mol) |
| --- | --- | --- |
| N-N | C#CC1CC[N]CC1 + C[N]C | 242.0 |
| C-N | C#CC1CCN([N]C)CC1 + methyl radical ([CH3]) | 267.6 |
| C-H | C#C[C]1CCN(N(C)C)CC1 + hydrogen atom ([H]) | 366.0 |
| C-H | C#CC1C[CH]N(N(C)C)CC1 + hydrogen atom ([H]) | 385.1 |
| C-H | C#CC1CCN(N([CH2])C)CC1 + hydrogen atom ([H]) | 387.8 |
| C-H | C#CC1[CH]CN(N(C)C)CC1 + hydrogen atom ([H]) | 425.3 |
| C-C | [C]#C + CN(C)N1CC[CH]CC1 | 521.3 |
| C-H | [C]#CC1CCN(N(C)C)CC1 + hydrogen atom ([H]) | 556.4 |